## Electron affinities of radicals (calculated, isolated molecules, 298.15 K, ±2 kJ/mol)

radical: anion, electron affinity (kJ/mol)
[CH2]C(=O)c1cc(C(C)C)no1: [CH2-]C(=O)c1cc(C(C)C)no1, 227.7
[CH2]C(=O)c1cc(C2CC2)no1: [CH2-]C(=O)c1cc(C2CC2)no1, 228.4
[CH2]C(=O)c1cc(C=O)on1: [CH2-]C(=O)c1cc(C=O)on1, 242.0
[CH2]C(=O)c1cc(C(N)=O)no1: [CH2-]C(=O)c1cc(C(N)=O)no1, 248.9
[CH2]C(=O)c1cc(Br)no1: [CH2-]C(=O)c1cc(Br)no1, 254.6
[CH2]C(=O)c1cc(C(F)(F)F)no1: [CH2-]C(=O)c1cc(C(F)(F)F)no1, 266.4
CC(=O)c1cc(C([NH])=O)no1: CC(=O)c1cc(C([NH-])=O)no1, 337.2